A distorted molecule, calculated positions (Å) and forces (eV/Å, ±0.009). Atoms in the order of the SMILES, hydrogens last

O=C(O)COC(=S)Cc1ccc([N+](=O)[O-])cc1:

Energy above the relaxed shape: 6.605 eV

atom x y z Fx Fy Fz
O1 -0.448 2.135 -1.379 -1.003 0.132 -0.050
C2 0.447 2.877 -1.599 3.879 -0.483 1.466
O3 0.619 3.731 -2.604 -1.312 -0.049 0.002
C4 1.803 2.924 -0.829 0.289 -4.603 -0.185
O5 1.856 1.716 0.248 -0.749 4.405 -0.848
C6 2.023 0.540 -0.197 0.668 -1.678 -2.493
S7 2.351 0.178 -1.763 0.096 -0.328 -0.163
C8 1.805 -0.499 0.887 5.376 1.607 -2.575
C9 0.507 -0.915 0.671 -4.625 -3.190 3.125
C10 0.256 -2.331 0.348 1.409 0.804 -0.496
C11 -0.985 -2.851 0.323 -2.899 2.521 1.727
C12 -2.085 -1.900 0.907 1.391 -8.420 -4.808
N13 -3.488 -2.600 0.670 2.580 33.452 13.984
O14 -4.376 -1.696 1.151 0.661 -3.243 -1.632
O15 -3.542 -3.523 0.308 -3.215 -28.857 -11.436
C16 -1.843 -0.659 1.092 -1.916 5.547 3.762
C17 -0.523 -0.170 1.299 -0.399 -1.650 -3.333
H18 -0.269 3.669 -2.961 -0.385 0.606 -1.193
H19 1.951 3.668 -0.156 -0.029 2.538 1.628
H20 2.699 2.801 -1.494 -1.159 0.003 0.504
H21 2.640 -1.209 0.664 -0.962 0.210 0.838
H22 1.983 0.179 1.663 0.109 -0.154 2.299
H23 1.098 -3.026 0.116 -0.494 1.075 -0.109
H24 -1.231 -3.813 -0.108 0.047 -0.011 0.511
H25 -2.780 -0.049 1.462 2.058 -0.959 -0.963
H26 -0.449 0.854 1.554 0.587 0.726 0.438